**Conformers (calculated, isolated molecules, atoms numbered as in the SMILES, hydrogens last, machine-learned potential, ±0.4 kJ/mol)**

C=C/C=C(/C(C)=O)C(=O)CC#N

| conformer | shape | energy above the lowest (kJ/mol) |
| --- | --- | --- |
| 1 | C1-C2-C3-C4 -179°; C3-C4-C5-C6 -12°; C3-C4-C8-O9 -43°; C4-C8-C10-C11 -34° | 0.0 |
| 2 | C1-C2-C3-C4 180°; C3-C4-C5-C6 3°; C3-C4-C8-O9 41°; C4-C8-C10-C11 -122° | 14.4 |
| 3 | C1-C2-C3-C4 -176°; C3-C4-C5-C6 -180°; C3-C4-C8-O9 -112°; C4-C8-C10-C11 61° | 17.2 |
| 4 | C1-C2-C3-C4 47°; C3-C4-C5-C6 3°; C3-C4-C8-O9 61°; C4-C8-C10-C11 35° | 20.1 |

C=C/C=C(/C(C)=O)C(=O)CC(C)=O

| conformer | shape | energy above the lowest (kJ/mol) |
| --- | --- | --- |
| 1 | C1-C2-C3-C4 -180°; C3-C4-C5-C6 6°; C3-C4-C8-O9 34°; C4-C8-C10-C11 35°; C8-C10-C11-C12 -153° | 0.0 |
| 2 | C1-C2-C3-C4 -180°; C3-C4-C5-C6 -1°; C3-C4-C8-O9 -35°; C4-C8-C10-C11 -37°; C8-C10-C11-C12 153° | 0.0 |
| 3 | C1-C2-C3-C4 -179°; C3-C4-C5-C6 21°; C3-C4-C8-O9 33°; C4-C8-C10-C11 46°; C8-C10-C11-C12 158° | 2.4 |

C=C/C=C(/C(C)=O)C(=O)CN

| conformer | shape | energy above the lowest (kJ/mol) |
| --- | --- | --- |
| 1 | C1-C2-C3-C4 178°; C3-C4-C5-C6 3°; C3-C4-C8-O9 58°; C4-C8-C10-N11 -175°; C8-C10-N11-H21 70° | 0.0 |
| 2 | C1-C2-C3-C4 179°; C3-C4-C5-C6 7°; C3-C4-C8-O9 47°; C4-C8-C10-N11 18°; C8-C10-N11-H21 -94° | 2.0 |
| 3 | C1-C2-C3-C4 179°; C3-C4-C5-C6 4°; C3-C4-C8-O9 42°; C4-C8-C10-N11 153°; C8-C10-N11-H21 39° | 3.4 |
| 4 | C1-C2-C3-C4 178°; C3-C4-C5-C6 -3°; C3-C4-C8-O9 47°; C4-C8-C10-N11 30°; C8-C10-N11-H21 51° | 4.8 |
| 5 | C1-C2-C3-C4 177°; C3-C4-C5-C6 3°; C3-C4-C8-O9 56°; C4-C8-C10-N11 -171°; C8-C10-N11-H21 -28° | 7.3 |

C=C/C=C(/C(C)=O)C(=O)Cc1ccccc1

| conformer | shape | energy above the lowest (kJ/mol) |
| --- | --- | --- |
| 1 | C1-C2-C3-C4 179°; C3-C4-C5-C6 9°; C3-C4-C8-O9 47°; C4-C8-C10-C11 45°; C8-C10-C11-C12 69° | 0.0 |
| 2 | C1-C2-C3-C4 178°; C3-C4-C5-C6 11°; C3-C4-C8-O9 46°; C4-C8-C10-C11 43°; C8-C10-C11-C12 67° | 0.0 |
| 3 | C1-C2-C3-C4 177°; C3-C4-C5-C6 -3°; C3-C4-C8-O9 66°; C4-C8-C10-C11 78°; C8-C10-C11-C12 76° | 2.7 |
| 4 | C1-C2-C3-C4 -178°; C3-C4-C5-C6 175°; C3-C4-C8-O9 -112°; C4-C8-C10-C11 73°; C8-C10-C11-C12 86° | 5.9 |

C=C/C=C(\C(C)=O)C(=O)Cc1ccccc1

| conformer | shape | energy above the lowest (kJ/mol) |
| --- | --- | --- |
| 1 | C1-C2-C3-C4 -179°; C3-C4-C5-C6 69°; C3-C4-C8-O9 -5°; C4-C8-C10-C11 62°; C8-C10-C11-C12 49° | 0.0 |
| 2 | C1-C2-C3-C4 179°; C3-C4-C5-C6 -133°; C3-C4-C8-O9 -172°; C4-C8-C10-C11 72°; C8-C10-C11-C12 -128° | 3.3 |
| 3 | C1-C2-C3-C4 180°; C3-C4-C5-C6 134°; C3-C4-C8-O9 170°; C4-C8-C10-C11 -175°; C8-C10-C11-C12 -80° | 9.5 |

C=C/C=C(/C(C)=O)C(=O)OC

| conformer | shape | energy above the lowest (kJ/mol) |
| --- | --- | --- |
| 1 | C1-C2-C3-C4 179°; C3-C4-C5-C6 -171°; C3-C4-C8-O9 -135°; C4-C8-O10-C11 -179° | 0.0 |
| 2 | C1-C2-C3-C4 179°; C3-C4-C5-C6 -159°; C3-C4-C8-O9 36°; C4-C8-O10-C11 180° | 0.2 |
| 3 | C1-C2-C3-C4 178°; C3-C4-C5-C6 10°; C3-C4-C8-O9 58°; C4-C8-O10-C11 -177° | 2.9 |